# Computed geometry (gas phase, Å, at the energy minimum)

29
C8H12Cl2N4O3
N 0.6936 -1.5302 -1.7787
C -0.7431 1.2140 0.4971
H -1.0586 2.7964 3.2146
H 0.6231 2.2194 1.5416
O 1.9012 0.8190 -1.8877
O 2.0811 1.9225 0.0248
H -1.8001 -2.0717 0.1030
H -2.0448 -0.1394 1.5337
H 2.7347 -0.8680 0.1515
C 0.7284 -1.0153 0.5400
C -0.1249 -0.9996 -0.6909
N -1.2493 2.7109 2.2272
H -1.1474 3.6235 1.7943
C 1.5120 1.1044 -0.6533
N 1.9949 -1.5554 0.1663
C -2.0924 0.5167 0.6615
H 2.7252 -2.1802 -1.6966
H -2.8583 1.2661 0.8159
Cl -1.0531 2.4955 -0.8459
H 0.1493 -2.1538 -2.3599
C 0.3373 0.3223 -0.0923
C -1.6051 -1.3279 -0.6787
H 1.3943 0.0293 -2.1998
H -1.8819 -1.7532 -1.6421
Cl 0.1341 -1.5296 2.1048
N -0.2931 1.8081 1.6883
H 1.5566 -3.2832 -0.9319
O -2.4287 -0.2042 -0.5022
C 1.8153 -2.2362 -1.1044

Structure: NN[C@]1(Cl)COC[C@]23NCN[C@@]2(Cl)[C@@]31C(=O)O

28
C8H16FN3
C -1.3002 -0.2253 -0.1355
H -0.2797 0.3285 -2.5704
H 2.0742 2.1107 -0.8251
H -1.1468 -2.6362 0.7990
H -2.7139 1.0906 1.9100
N 3.2993 0.8633 0.0891
H -0.6863 -1.9298 2.3725
H -1.9663 1.5252 -1.2678
C 1.3159 0.2868 -1.1750
H -2.4432 -0.0628 3.0207
C -0.9503 -1.7102 1.3395
N -2.0943 0.3293 2.1560
C -1.0911 1.1408 -0.7407
H -1.5589 -0.9289 -0.9358
H -0.8120 1.8574 0.0325
H 0.3643 1.9110 -2.1813
H 1.9832 -1.3972 -0.0061
H -3.0873 -1.1044 0.9072
C -0.0410 -0.7471 0.5469
H 3.2121 0.3413 0.9492
C 1.0548 -1.0361 -0.4496
F 2.1343 -0.0298 -2.2984
H 0.7313 -1.7693 -1.1901
N 1.9961 1.2248 -0.3461
H 0.2983 0.0223 1.2402
C 0.0614 0.9565 -1.7459
C -2.0990 -0.6822 1.1082
H 3.7454 0.2708 -0.6032

Structure: NN[C@]1(F)CC[C@H]2[C@@H](C[C@H]2N)C1

28
C8H16FN3
H -0.4675 1.2749 -1.2340
H 0.9601 -0.5007 -2.2970
H -2.1523 0.5350 0.4499
H 0.6626 2.6910 1.8049
H 1.9921 2.8023 -2.0428
H -1.6422 -0.0706 2.0284
H -1.3819 -0.9111 -1.6855
C 0.6915 -0.5188 -1.2397
N -0.2077 -3.5074 0.9513
H -1.0597 -3.8422 0.5141
H 2.2181 1.6863 0.1063
H 0.5553 -3.6294 0.3015
C -0.0368 0.7795 0.7928
H 1.5144 -0.9775 -0.6869
C -1.1418 -1.3491 0.3731
C -0.5982 -1.3379 -1.0581
F -2.4285 -1.9511 0.2789
C 0.3715 0.8439 -0.6748
H 0.7486 0.2495 1.3367
C 1.2632 2.0410 -0.2998
N -0.3230 -2.1227 1.2489
C -1.3403 0.0405 0.9842
H 1.8350 3.9099 -0.8693
H -0.5596 2.8950 0.5154
H -0.4657 -2.3702 -1.3808
H -0.6718 -2.0488 2.1944
C 0.2731 2.2886 0.8723
N 1.3912 3.1000 -1.2843

Structure: NN[C@]1(F)CC[C@H]2[C@@H](C[C@@H]2N)C1

41
C13H18BFN2O5S
H -0.4750 0.6990 -4.1675
H 0.0016 -4.4464 0.1338
H -1.2714 -3.3740 -0.4736
H 2.7995 4.0069 1.8435
C -0.2135 -3.6381 -0.5607
C 0.1768 2.3309 4.1158
H 0.1382 0.7530 2.6745
C -0.7636 -2.0060 -2.8382
O -2.9526 -0.7115 -0.4000
H 0.3737 4.0450 5.3900
H -1.2323 1.1191 -1.8492
B -1.7942 -1.0291 0.1993
H 2.0621 5.1309 3.9299
N -1.3914 0.2973 -2.4208
C 1.6475 4.1701 3.6599
O 0.1031 -4.1083 -1.8355
H -2.0050 0.1045 -4.3088
H -0.8974 -1.7047 -3.8763
O -0.4166 1.5015 -0.0931
N -1.4104 0.7226 -3.7774
O 2.0285 1.7873 0.9718
H -1.7278 -2.3856 -2.4967
C 1.6201 0.5027 0.6113
O -1.8345 -1.5157 1.4663
H 2.3152 0.1506 -0.1527
C 2.0661 3.5522 2.4933
H 1.6741 -0.1954 1.4522
H 0.2523 -3.6543 -3.7645
H -2.7849 -0.3076 -1.2687
S 0.7584 -2.2105 -0.0147
C 0.2290 0.4838 0.0014
C 0.7006 3.5612 4.4814
C 0.5866 1.6979 2.9428
F 0.8501 -0.3178 -2.5256
H 1.2838 -2.6686 -2.7259
H -0.9732 -1.8338 1.7525
C 1.5363 2.3137 2.1361
C -0.3488 -0.8437 -0.5364
C -0.4346 -0.7234 -2.0797
H -0.5670 1.8515 4.7364
C 0.2905 -3.1073 -2.8262

Structure: NN[C@]1(F)CCOCS[C@@]1(B(O)O)C(=O)COc1ccccc1